## Computed conformers (isolated molecules, atoms numbered as in the SMILES, hydrogens last, ±0.4 kJ/mol)

### C=C/C=C(/C(=O)CCl)[N+](=O)[O-]

| conformer | shape | energy above the lowest (kJ/mol) |
| --- | --- | --- |
| 1 | C1-C2-C3-C4 179°; C3-C4-C5-O6 14°; C4-C5-C7-Cl8 50°; C3-C4-N9-O10 -135° | 0.00 |
| 2 | C1-C2-C3-C4 -178°; C3-C4-C5-O6 -4°; C4-C5-C7-Cl8 -164°; C3-C4-N9-O10 -49° | 6.13 |
| 3 | C1-C2-C3-C4 -179°; C3-C4-C5-O6 174°; C4-C5-C7-Cl8 -68°; C3-C4-N9-O10 -77° | 9.64 |
| 4 | C1-C2-C3-C4 -180°; C3-C4-C5-O6 -177°; C4-C5-C7-Cl8 -179°; C3-C4-N9-O10 85° | 15.35 |
| 5 | C1-C2-C3-C4 39°; C3-C4-C5-O6 5°; C4-C5-C7-Cl8 58°; C3-C4-N9-O10 59° | 20.02 |

### C=C/C=C(\C(=O)CCl)c1ccc(C)cc1

| conformer | shape | energy above the lowest (kJ/mol) |
| --- | --- | --- |
| 1 | C1-C2-C3-C4 -180°; C3-C4-C5-O6 40°; C4-C5-C7-Cl8 55°; C3-C4-C9-C10 45° | 0.00 |
| 2 | C1-C2-C3-C4 -179°; C3-C4-C5-O6 -50°; C4-C5-C7-Cl8 174°; C3-C4-C9-C10 141° | 3.83 |
| 3 | C1-C2-C3-C4 -180°; C3-C4-C5-O6 -50°; C4-C5-C7-Cl8 172°; C3-C4-C9-C10 142° | 3.90 |
| 4 | C1-C2-C3-C4 -180°; C3-C4-C5-O6 37°; C4-C5-C7-Cl8 -126°; C3-C4-C9-C10 40° | 5.65 |

### C=C/C=C(\C(=O)CF)P(C)C

| conformer | shape | energy above the lowest (kJ/mol) |
| --- | --- | --- |
| 1 | C1-C2-C3-C4 -180°; C3-C4-C5-O6 109°; C4-C5-C7-F8 3°; C3-C4-P9-C10 139° | 0.00 |
| 2 | C1-C2-C3-C4 178°; C3-C4-C5-O6 47°; C4-C5-C7-F8 -180°; C3-C4-P9-C10 -17° | 2.51 |
| 3 | C1-C2-C3-C4 -179°; C3-C4-C5-O6 -41°; C4-C5-C7-F8 -30°; C3-C4-P9-C10 43° | 4.97 |
| 4 | C1-C2-C3-C4 40°; C3-C4-C5-O6 -116°; C4-C5-C7-F8 2°; C3-C4-P9-C10 121° | 6.33 |

### C=C/C=C(/C(=O)CF)S(C)(=O)=O

| conformer | shape | energy above the lowest (kJ/mol) |
| --- | --- | --- |
| 1 | C1-C2-C3-C4 -175°; C3-C4-C5-O6 32°; C4-C5-C7-F8 34°; C3-C4-S9-C10 80° | 0.00 |
| 2 | C1-C2-C3-C4 177°; C3-C4-C5-O6 -1°; C4-C5-C7-F8 -173°; C3-C4-S9-C10 -88° | 8.11 |
| 3 | C1-C2-C3-C4 176°; C3-C4-C5-O6 45°; C4-C5-C7-F8 27°; C3-C4-S9-C10 -68° | 10.15 |

### C=C/C=C(\C(=O)CF)S(C)(=O)=O

| conformer | shape | energy above the lowest (kJ/mol) |
| --- | --- | --- |
| 1 | C1-C2-C3-C4 -180°; C3-C4-C5-O6 33°; C4-C5-C7-F8 34°; C3-C4-S9-C10 87° | 0.00 |
| 2 | C1-C2-C3-C4 -179°; C3-C4-C5-O6 111°; C4-C5-C7-F8 28°; C3-C4-S9-C10 -109° | 2.48 |
| 3 | C1-C2-C3-C4 178°; C3-C4-C5-O6 35°; C4-C5-C7-F8 174°; C3-C4-S9-C10 -114° | 3.03 |
| 4 | C1-C2-C3-C4 34°; C3-C4-C5-O6 -110°; C4-C5-C7-F8 -174°; C3-C4-S9-C10 113° | 8.70 |
| 5 | C1-C2-C3-C4 -41°; C3-C4-C5-O6 120°; C4-C5-C7-F8 9°; C3-C4-S9-C10 -110° | 10.56 |

### C=C/C=C(/C(=O)CN)C(F)(F)F

| conformer | shape | energy above the lowest (kJ/mol) |
| --- | --- | --- |
| 1 | C1-C2-C3-C4 -180°; C3-C4-C5-O6 -9°; C4-C5-C7-N8 175°; C5-C7-N8-H19 47°; C3-C4-C9-F10 121° | 0.00 |
| 2 | C1-C2-C3-C4 -180°; C3-C4-C5-O6 6°; C4-C5-C7-N8 162°; C5-C7-N8-H19 154°; C3-C4-C9-F10 106° | 3.08 |
| 3 | C1-C2-C3-C4 179°; C3-C4-C5-O6 -179°; C4-C5-C7-N8 179°; C5-C7-N8-H19 56°; C3-C4-C9-F10 -120° | 4.11 |
| 4 | C1-C2-C3-C4 -180°; C3-C4-C5-O6 19°; C4-C5-C7-N8 78°; C5-C7-N8-H19 54°; C3-C4-C9-F10 -9° | 7.40 |